# Heats of reaction (calculated, isolated molecules, 298.15 K, machine-learned potential, ±0.7 kcal/mol)

reaction	type	reaction enthalpy (kcal/mol)	Gibbs energy of reaction (kcal/mol)
Cc1cccc(C=O)c1 + ClCl (chlorine) ⇌ O=Cc1cccc(CCl)c1 + Cl (hydrogen chloride)	chlorination of a saturated carbon	-26.7	-25.7
Cc1cccc(C=O)c1 + O[N+](=O)[O-] (nitric acid) ⇌ Cc1cc(C=O)ccc1[N+](=O)[O-] + O (water)	nitration of the aromatic ring with nitric acid	-27.2	-25.1
Cc1cccc(C=O)c1 + O[N+](=O)[O-] (nitric acid) ⇌ Cc1cc(C=O)cc([N+](=O)[O-])c1 + O (water)	nitration of the aromatic ring with nitric acid	-29.6	-28.3
Cc1cccc(C=O)c1 + ClCl (chlorine) ⇌ Cc1ccc(Cl)c(C=O)c1 + Cl (hydrogen chloride)	chlorination of the aromatic ring	-27.4	-27.0